## Table of single atoms of C, C22, computed

Start (Å):
C -3.13 -2.00 -0.05
C -1.57 -2.00 0.01
C -0.14 -2.07 -0.06
C 1.21 -2.07 0.03
C 2.92 -2.08 0.10
C 3.00 -0.93 -0.09
C 3.20 0.61 -0.04
C 3.09 2.01 -0.06
C 1.60 2.02 -0.06
C 0.01 2.11 0.08
C -1.14 2.12 -0.01
C -2.78 2.13 -0.08
C -3.17 0.88 0.00
C -3.11 -0.48 -0.04
C -3.11 -2.04 -1.51
C -3.14 -2.06 -3.16
C -3.13 2.00 -1.62
C -3.11 1.99 -3.17
C 3.16 -2.05 -1.51
C 3.08 -2.14 -3.08
C 3.11 2.02 -1.58
C 3.12 2.02 -3.11

Relaxed: C22
Energy released: 27.9 eV, ±2%